# Bonds broken and formed (calculated, isolated molecules, 298.15 K, bond dissociation enthalpies in kcal/mol, machine-learned potential, ±0.5 kcal/mol)

C=CCc1ccncn1 + water (O) -> allyl alcohol (C=CCO) + pyrimidine (c1cncnc1): ΔH 17.4 kcal/mol
  broken: C-C in C=CCc1ccncn1 84.6, O-H in water (O) 118.6
  formed: C-O in allyl alcohol (C=CCO) 79.2, C-H in pyrimidine (c1cncnc1) 106.6